## Geometry (computed, isolated molecules, Å, at the energy minimum)

### O=S(=O)(N[C@@H]1C[C@@H]2NCCC[C@@H]21)c1ccc2cncnc2c1, C15H18N4O2S

Rotational constants (GHz): 0.352, 0.215, 0.158

40
C15H18N4O2S
O -2.0071 -0.8143 -2.9037
S -1.7754 -1.6579 -1.7759
O -2.3872 -2.9432 -1.6653
N -0.1748 -1.9085 -1.5650
C 0.7840 -0.9209 -2.0382
C 2.2512 -1.3720 -2.0706
C 2.6110 0.1005 -1.7113
N 3.7200 0.4804 -0.8752
C 3.6497 -0.0031 0.4965
C 2.3578 0.4882 1.1260
C 1.1664 -0.1069 0.3841
C 1.1966 0.2489 -1.1013
C -2.1786 -0.7207 -0.3355
C -2.2539 -1.3990 0.9052
C -2.4966 -0.6840 2.0453
C -2.6644 0.7204 1.9729
C -2.9011 1.5394 3.1011
N -3.0499 2.8393 3.0169
C -2.9660 3.3689 1.7655
N -2.7564 2.7331 0.6397
C -2.6008 1.3834 0.7308
C -2.3575 0.6324 -0.4447
H 0.0542 -2.8774 -1.7359
H 0.4779 -0.5302 -3.0088
H 2.4662 -2.0460 -1.2410
H 2.6355 -1.7901 -2.9983
H 2.6715 0.6748 -2.6361
H 4.5990 0.2372 -1.3096
H 3.6844 -1.1011 0.5711
H 4.5133 0.3875 1.0331
H 2.3353 1.5786 1.0749
H 2.3243 0.2003 2.1775
H 1.1870 -1.1928 0.5077
H 0.2260 0.2301 0.8218
H 0.7072 1.2053 -1.2810
H -2.1247 -2.4713 0.9271
H -2.5620 -1.1773 3.0058
H -2.9641 1.0939 4.0884
H -3.0876 4.4419 1.7072
H -2.3105 1.1322 -1.4012

### O=S(=O)(N[C@@H]1C[C@@H]2NCCC[C@H]21)c1ccc2cncnc2c1, C15H18N4O2S

Rotational constants (GHz): 0.385, 0.215, 0.161

40
C15H18N4O2S
O 3.0623 0.6407 -1.0656
S 2.8814 0.4392 0.3341
O 3.8839 0.7796 1.2885
N 2.5665 -1.1317 0.5795
C 1.5924 -1.9056 -0.1747
C 1.9040 -2.3568 -1.6321
C 0.3764 -2.3567 -1.8207
N -0.3640 -1.9472 -2.9903
C -1.7702 -1.8395 -2.5630
C -1.9585 -0.8319 -1.4212
C -1.0948 -1.1315 -0.1811
C 0.2964 -1.2903 -0.7400
C 1.4067 1.3270 0.7807
C 0.7202 2.0630 -0.2110
C -0.4287 2.7338 0.1204
C -0.9158 2.6829 1.4455
C -2.0957 3.3363 1.8757
N -2.5311 3.2757 3.1096
C -1.7756 2.5407 3.9743
N -0.6703 1.8894 3.7168
C -0.2192 1.9535 2.4316
C 0.9658 1.2722 2.0792
H 2.7225 -1.3975 1.5388
H 1.3642 -2.7777 0.4374
H 2.3728 -1.5408 -2.1778
H 2.4526 -3.2850 -1.7705
H -0.0164 -3.3009 -1.4056
H -0.2954 -2.6331 -3.7322
H -2.1554 -2.8148 -2.2276
H -2.3670 -1.5263 -3.4189
H -1.6951 0.1625 -1.7903
H -3.0166 -0.8099 -1.1564
H -1.1843 -0.3238 0.5484
H -1.4229 -2.0567 0.3006
H 0.5838 -0.3657 -1.2468
H 1.1168 2.0798 -1.2154
H -0.9686 3.3044 -0.6238
H -2.6792 3.9166 1.1686
H -2.1450 2.4981 4.9899
H 1.5008 0.7281 2.8454